## Geometry, calculated (isolated molecules, Å, at the energy minimum)

32
C13H17NO
H -0.149 3.897 0.336
H -0.744 -0.824 -0.751
C -1.007 1.738 -2.026
H 1.106 -2.108 -1.795
C 0.424 -1.595 -2.456
O -0.330 0.783 0.881
C -0.695 -0.790 -1.829
C 2.165 -1.397 2.490
H -1.461 2.522 -2.620
N -0.313 2.256 -0.933
H -1.564 -0.444 2.703
H 1.229 2.034 0.400
C -0.902 3.412 -0.283
C -1.140 0.474 -2.461
H 2.288 0.010 0.881
C 0.482 1.427 -0.117
C 1.640 -0.448 1.611
C -0.520 -0.722 2.657
H 3.213 -1.654 2.418
H 1.780 -2.741 4.117
H 0.864 -1.198 -3.359
H 0.971 0.675 -0.734
C -0.993 -2.085 -2.530
C 0.290 -0.112 1.696
H -1.268 -2.936 -1.926
C 0.016 -1.661 3.521
H -1.755 3.149 0.347
H -1.494 -2.022 -3.485
H -0.621 -2.128 4.259
C 1.365 -2.007 3.443
H -1.646 0.375 -3.414
H -1.232 4.119 -1.042
SMILES: CN(/C=C\C1CC1)COc1ccccc1

28
C8H16BNO2
H 4.451 -0.405 -2.252
H -2.075 0.008 1.441
H -2.231 3.403 0.032
H -0.725 2.698 1.898
C 1.634 -1.840 -1.078
H -2.213 2.137 2.691
H -1.910 0.654 -0.968
B 2.673 -0.759 -1.581
C 0.834 -0.681 0.850
C 0.066 0.122 1.599
C -0.690 -2.061 -0.403
O 3.935 -1.140 -1.914
C -2.319 2.398 0.435
C -1.255 0.698 1.217
C -1.623 2.093 1.778
O 2.291 0.538 -1.722
C -1.462 1.285 -0.204
H 2.099 -2.611 -0.448
H 1.817 -0.960 1.219
H -0.945 -2.330 -1.427
H -0.519 -2.981 0.169
H -1.534 -1.536 0.033
N 0.491 -1.206 -0.416
H 1.263 -2.361 -1.966
H 1.375 0.626 -1.434
H -3.370 2.115 0.464
H -0.521 1.691 -0.578
H 0.462 0.405 2.566
SMILES: CN(/C=C\C1CCC1)CB(O)O

27
C9H15NO2
H 1.436 2.605 1.759
C -0.801 2.802 0.378
H 0.435 2.151 3.153
H -0.079 4.589 1.573
O -0.882 -1.733 -2.614
N 0.717 -1.864 -0.263
H 1.274 0.813 -0.200
H -2.138 -3.590 -3.050
H -0.089 3.059 -0.408
O -1.659 -3.806 -2.240
H 2.588 -1.000 -0.523
C 0.414 2.440 2.104
H 1.548 -0.904 -1.960
H -0.793 -3.239 0.108
C -0.899 -2.729 -1.946
C -0.091 -2.971 -0.683
H -0.841 -1.120 0.890
C -0.511 3.596 1.669
C 0.406 0.480 0.357
C -0.343 1.517 1.113
H -1.198 1.067 1.623
C 1.840 -1.529 -1.111
C 0.045 -0.810 0.345
H -1.807 2.820 -0.035
H 0.533 -3.849 -0.857
H 2.286 -2.449 -1.485
H -1.395 3.653 2.303
SMILES: CN(/C=C/C1CCC1)CC(=O)O

27
C9H15NO2
H 1.877 0.372 1.985
H -2.124 -0.358 -3.100
H 2.542 1.425 -3.102
H 1.132 1.796 1.233
C 0.262 1.156 3.234
H -1.523 -0.250 3.335
C 1.085 0.459 -2.442
H -0.421 2.003 3.197
C 0.949 0.933 1.871
H 0.894 1.247 4.114
H 0.593 -2.056 1.212
H 0.078 -1.015 3.416
H -1.027 0.538 1.032
O 1.741 1.628 -2.603
H 0.065 1.174 -0.737
H -2.249 -1.903 -2.266
H -0.821 -1.555 -3.265
C -0.201 0.668 -1.663
C -1.555 -1.125 -2.576
H -0.087 -2.438 -1.025
O 1.493 -0.586 -2.873
H -0.822 1.364 -2.231
C 0.061 -1.258 0.707
N -0.943 -0.537 -1.394
C -0.487 -0.174 3.011
C -0.216 -0.028 1.494
C -0.295 -1.477 -0.565
SMILES: CN(/C=C\C1CCC1)CC(=O)O

34
C12H21N
H -2.110 -3.895 -0.100
H -1.776 -1.259 0.138
H 1.331 4.039 -1.522
H -0.764 3.141 -0.494
C -1.011 -4.367 -1.929
N -0.041 0.298 1.591
C 2.244 3.197 0.278
H 1.963 0.775 1.743
H 0.720 -2.889 -0.643
C 1.014 1.300 1.600
C -1.392 0.806 1.631
H -1.805 -2.361 -2.275
H 2.489 3.567 1.276
C 1.267 4.153 -0.441
H -0.164 -2.508 -2.936
H 1.124 1.514 -0.533
C -0.360 -2.729 -0.683
C 1.104 2.157 0.351
H 1.313 5.210 -0.192
C -0.838 -2.850 -2.153
H -0.100 -4.908 -2.182
H 1.233 -1.071 0.703
H -0.615 -4.775 0.276
C -1.082 -4.076 -0.415
C 0.186 -0.792 0.768
H -1.859 -4.860 -2.396
H -1.434 1.650 2.316
H 0.868 1.943 2.472
C 0.104 3.319 0.137
H 3.163 2.915 -0.232
C -0.725 -1.524 0.106
H -0.229 3.719 1.096
H -2.064 0.029 1.996
H -1.753 1.133 0.648
SMILES: CN(/C=C/C1CCC1)CC1CCC1

34
C12H21N
H 1.006 -1.461 -0.522
H -2.082 -2.995 0.513
H -0.530 -0.850 1.032
H -2.021 -0.971 -0.964
H -3.338 -0.248 -0.019
H 2.707 -1.188 -0.104
N 0.740 1.441 0.792
C -1.488 0.937 1.649
H 2.750 2.009 0.680
H -0.494 2.768 1.901
C -2.776 -2.203 0.790
H -0.367 0.671 -0.784
C 1.472 -0.057 -2.725
H 2.623 1.026 -1.243
C 1.938 -0.997 -0.849
H -1.765 -2.062 2.821
C -0.448 1.766 1.481
H -3.165 -0.999 2.573
C 0.556 1.231 -0.645
H -3.792 -2.588 0.746
H 1.617 3.374 0.644
H 1.921 2.487 2.154
H 1.886 -2.286 -2.715
H -2.358 1.332 2.160
C -2.325 -1.492 2.083
C 1.689 0.463 -1.284
H 1.853 0.540 -3.551
C -2.464 -0.898 0.028
C 2.241 -1.335 -2.325
H 0.416 -0.273 -2.898
C -1.542 -0.481 1.209
H 0.428 2.198 -1.161
H 3.304 -1.237 -2.542
C 1.809 2.381 1.078
SMILES: CN(/C=C\C1CCC1)CC1CCC1